Proton affinities (calculated, gas phase, 298.15 K, machine-learned potential, ±0.02 eV):

**N#Cc1ncc(C(F)(F)F)cn1**

| ion formed | atom | proton affinity (eV) |
| --- | --- | --- |
| N#Cc1ncc(C(F)(F)F)c[nH+]1 | N | 8.279 |
| [NH+]#Cc1ncc(C(F)(F)F)cn1 | N | 7.909 |

**N#Cc1ncc(C(N)=O)cn1**

| ion formed | atom | proton affinity (eV) |
| --- | --- | --- |
| N#Cc1ncc(C(N)=O)c[nH+]1 | N | 8.615 |
| N#Cc1ncc(C(N)=[OH+])cn1 | O | 8.363 |
| [NH+]#Cc1ncc(C(N)=O)cn1 | N | 8.087 |

**N#Cc1ncc(C=O)cn1**

| ion formed | atom | proton affinity (eV) |
| --- | --- | --- |
| N#Cc1ncc(C=O)c[nH+]1 | N | 8.427 |
| [NH+]#Cc1ncc(C=O)cn1 | N | 7.975 |
| N#Cc1ncc(C=[OH+])cn1 | O | 7.723 |

**N#Cc1ncc(CN)cn1**

| ion formed | atom | proton affinity (eV) |
| --- | --- | --- |
| N#Cc1ncc(CN)c[nH+]1 | N | 8.962 |
| N#Cc1ncc(C[NH3+])cn1 | N | 8.785 |
| [NH+]#Cc1ncc(CN)cn1 | N | 8.352 |

**N#Cc1ncc(F)cn1**

| ion formed | atom | proton affinity (eV) |
| --- | --- | --- |
| N#Cc1ncc(F)c[nH+]1 | N | 8.345 |
| [NH+]#Cc1ncc(F)cn1 | N | 8.059 |

**N#Cc1ncc(N)cn1**

| ion formed | atom | proton affinity (eV) |
| --- | --- | --- |
| N#Cc1ncc(N)c[nH+]1 | N | 8.938 |
| [NH+]#Cc1ncc(N)cn1 | N | 8.570 |
| N#Cc1ncc([NH3+])cn1 | N | 8.045 |